Isomers, computed (isolated molecules, 298.15 K, from a machine-learned potential, ±0.2 kcal/mol):

C4H3ClF3NO:

{"isomer": "O=C(CCl)/N=C/C(F)(F)F", "delta_h_relative_to_the_lowest_isomer_listed_kcal_per_mol": 0.0}
{"isomer": "O=C(CCl)/N=C\\C(F)(F)F", "delta_h_relative_to_the_lowest_isomer_listed_kcal_per_mol": 1.3}

C9H10O3:

{"isomer": "CC(=O)O[C@H]1C[C@H]1c1ccco1", "delta_h_relative_to_the_lowest_isomer_listed_kcal_per_mol": 0.0}
{"isomer": "CC(=O)O[C@H]1C[C@@H]1c1ccco1", "delta_h_relative_to_the_lowest_isomer_listed_kcal_per_mol": 0.1}